Calculated bond dissociation enthalpy by substituent (gas phase, 298.15 K, ±2 kJ/mol)

| substituent | molecule | product | bond dissociation enthalpy (kJ/mol) |
| --- | --- | --- | --- |
| tert-butyl | CC(C)(C)C(CO)CCCl | CC(C)(C)C(C[O])CCCl + [H] | 434.1 |
| hydroxymethyl | OCC(CO)CCCl | [O]CC(CO)CCCl + [H] | 438.8 |
| 4-pyridyl | OCC(CCCl)c1ccncc1 | [O]CC(CCCl)c1ccncc1 + [H] | 440.2 |
| 4-aminophenyl | Nc1ccc(C(CO)CCCl)cc1 | Nc1ccc(C(C[O])CCCl)cc1 + [H] | 442.5 |
| aminomethyl | NCC(CO)CCCl | NCC(C[O])CCCl + [H] | 447.8 |